**Acidities of CC(C)(C)N1CCOC(N)C1 (computed, gas phase, 298.15 K, ±2 kJ/mol)**

{"ion_formed": "CC(C)(C)N1CCOC([NH-])C1", "atom": "N", "deprotonation_enthalpy_kj_per_mol": 1618}